Distorted molecules, calculated positions (Å), relaxed positions (Å), forces (eV/Å, ±0.009) and work on the way back, half of force times distance (eV). Atoms in the order of the SMILES, hydrogens last

# FC(F)(F)c1ccc([C@@H]2CCC=C[C@H]2CCl)cc1

atom x y z x0 y0 z0 Fx Fy Fz work
F1 -3.674 3.351 -1.921 -3.674 3.351 -1.921 0.001 -0.001 -0.016 0.000
C2 -3.426 3.275 -0.605 -3.426 3.275 -0.605 -0.014 0.000 0.021 0.000
F3 -3.036 4.494 -0.216 -3.036 4.494 -0.216 0.008 0.005 0.000 0.000
F4 -4.596 3.021 -0.007 -4.596 3.021 -0.007 -0.001 0.002 -0.006 0.000
C5 -2.399 2.230 -0.293 -2.399 2.230 -0.293 0.016 0.005 -0.003 0.000
C6 -1.048 2.565 -0.296 -1.048 2.565 -0.296 -0.010 -0.009 0.004 0.000
C7 -0.097 1.584 -0.051 -0.097 1.584 -0.051 -0.002 -0.031 -0.001 0.000
C8 -0.476 0.263 0.200 -0.476 0.263 0.200 -0.011 0.031 -0.029 0.000
C9 0.554 -0.806 0.459 0.554 -0.806 0.459 -0.215 0.067 0.292 0.000
C10 1.470 -0.469 1.637 1.470 -0.469 1.637 -1.935 0.833 2.725 0.000
C11 2.348 -1.663 1.990 2.348 -1.663 1.990 -0.177 0.059 0.311 0.000
C12 2.962 -2.279 0.768 2.962 -2.279 0.768 -0.048 0.069 -0.133 0.000
C13 2.548 -2.010 -0.472 2.548 -2.010 -0.472 0.021 -0.029 0.004 0.000
C14 1.403 -1.088 -0.788 1.403 -1.088 -0.788 0.099 0.031 0.035 0.000
C15 0.574 -1.607 -1.953 0.574 -1.607 -1.953 -0.013 -0.012 0.009 0.000
Cl16 -0.197 -3.182 -1.593 -0.197 -3.182 -1.593 0.002 0.007 0.002 0.000
C17 -1.834 -0.052 0.194 -1.834 -0.052 0.194 0.037 -0.039 -0.002 0.000
C18 -2.794 0.921 -0.051 -2.794 0.921 -0.051 -0.012 0.023 0.002 0.000
H19 -0.745 3.585 -0.481 -0.745 3.585 -0.481 -0.001 0.003 0.003 0.000
H20 0.950 1.855 -0.049 0.950 1.855 -0.049 0.006 0.010 0.003 0.000
H21 0.024 -1.731 0.703 0.024 -1.731 0.703 0.005 0.004 0.000 0.000
H22 0.691 -0.078 2.755 0.871 -0.169 2.497 2.417 -1.164 -3.463 0.717
H23 2.104 0.381 1.373 2.104 0.381 1.373 -0.167 0.107 0.242 0.000
H24 3.135 -1.360 2.683 3.135 -1.360 2.683 -0.015 0.006 -0.009 0.000
H25 1.757 -2.420 2.516 1.757 -2.420 2.516 0.024 0.013 -0.021 0.000
H26 3.776 -2.978 0.911 3.776 -2.978 0.911 0.009 0.006 0.026 0.000
H27 3.040 -2.485 -1.314 3.040 -2.485 -1.314 -0.007 0.004 0.011 0.000
H28 1.812 -0.132 -1.146 1.812 -0.132 -1.146 -0.007 -0.009 -0.004 0.000
H29 1.197 -1.768 -2.829 1.197 -1.768 -2.829 0.006 -0.001 0.005 0.000
H30 -0.230 -0.921 -2.201 -0.230 -0.921 -2.201 -0.012 0.017 -0.007 0.000
H31 -2.141 -1.073 0.380 -2.141 -1.073 0.380 0.000 0.002 0.002 0.000
H32 -3.844 0.666 -0.047 -3.844 0.666 -0.047 -0.005 -0.004 -0.001 0.000

Sum of the work: 0.717 eV. Energy above the relaxed shape: 0.973 eV

# COc1ccc(/C=C\C=C/c2ccco2)cc1

atom x y z x0 y0 z0 Fx Fy Fz work
C1 2.305 2.645 -4.604 2.278 2.511 -4.606 -1.923 -1.929 2.060 0.153
O2 2.312 1.151 -4.606 2.348 1.102 -4.503 1.323 0.189 -1.403 -0.053
C3 1.716 0.461 -3.644 1.647 0.523 -3.491 -1.884 1.496 3.961 0.414
C4 1.568 -0.872 -3.368 1.738 -0.868 -3.406 6.441 0.051 -7.321 0.687
C5 0.932 -1.444 -2.329 1.058 -1.545 -2.413 16.933 -16.123 -20.132 2.727
C6 0.307 -1.002 -1.551 0.281 -0.865 -1.462 -18.348 17.031 22.372 2.401
C7 -0.452 -1.520 -0.437 -0.418 -1.634 -0.427 -1.078 -5.017 1.354 0.274
C8 -0.668 -1.363 0.937 -0.628 -1.290 0.861 3.225 3.425 -6.716 0.445
C9 -0.139 -0.166 1.375 -0.087 -0.115 1.512 -3.400 1.409 9.653 0.609
C10 -0.415 0.429 2.698 -0.375 0.336 2.753 -0.617 -2.749 -0.276 0.108
C11 -1.359 -0.238 3.842 -1.322 -0.164 3.717 2.688 0.751 -10.369 0.726
C12 -1.628 0.380 4.964 -1.577 0.256 4.992 0.529 -0.742 0.423 0.065
C13 -2.504 -0.463 5.467 -2.608 -0.588 5.504 -7.719 -5.497 -0.078 0.744
C14 -3.153 -1.437 4.363 -2.906 -1.457 4.507 3.987 3.589 3.669 0.721
O15 -2.295 -1.240 3.327 -2.137 -1.217 3.413 2.428 2.225 1.759 0.293
C16 0.086 0.474 -1.612 0.183 0.520 -1.580 3.856 1.441 -2.647 0.178
C17 1.110 1.157 -2.580 0.858 1.219 -2.581 -5.672 -0.598 2.101 0.695
H18 2.917 2.934 -5.413 2.899 2.780 -5.452 1.112 0.185 -0.352 -0.017
H19 1.276 2.919 -4.879 1.255 2.845 -4.785 0.278 0.207 0.358 0.006
H20 2.540 3.004 -3.548 2.662 2.991 -3.703 0.090 -0.205 -1.731 0.141
H21 2.419 -1.402 -4.155 2.345 -1.393 -4.131 -2.876 0.232 2.316 0.135
H22 1.203 -2.531 -2.454 1.133 -2.623 -2.358 -0.770 0.628 0.993 0.046
H23 -0.832 -2.518 -0.687 -0.791 -2.601 -0.746 -0.179 0.039 -0.379 0.006
H24 -1.260 -2.049 1.318 -1.204 -1.972 1.471 -2.502 -2.548 2.531 0.025
H25 0.547 0.395 0.957 0.662 0.439 0.961 3.175 2.113 -3.056 0.223
H26 0.153 1.329 3.104 0.165 1.204 3.109 -0.826 -1.254 -0.882 0.071
H27 -1.100 1.125 5.441 -1.082 1.068 5.494 0.945 1.418 0.619 -0.016
H28 -3.069 -0.455 6.349 -3.065 -0.554 6.477 -0.260 0.361 1.448 0.074
H29 -3.441 -2.458 4.496 -3.606 -2.267 4.419 -0.709 -0.192 0.120 0.036
H30 -0.688 1.080 -1.019 -0.455 1.069 -0.902 1.545 -1.115 -0.924 0.132
H31 0.789 2.138 -2.831 0.747 2.290 -2.642 0.206 1.182 0.526 0.135

Sum of the work: 12.183 eV. Energy above the relaxed shape: 11.607 eV